Geometry, calculated (isolated molecules, Å, at the energy minimum):

27
C11H15N
H -3.669 -2.163 1.086
C -1.377 -0.879 0.515
C -2.201 -3.307 3.983
C -0.179 -0.287 0.349
C 2.913 1.378 -2.871
C -2.892 -2.294 1.830
H 3.786 1.301 -2.221
C 0.161 0.542 -0.788
H -2.148 -0.739 -0.237
H 0.587 -0.431 1.104
C 2.086 3.402 -1.640
C 1.737 1.991 -2.113
H 2.120 0.981 -0.190
H 2.361 4.034 -2.484
H 1.246 3.863 -1.122
H -3.566 -4.151 2.664
H 2.673 0.380 -3.233
H 0.878 2.049 -2.787
C -1.702 -1.705 1.659
H -0.927 -1.840 2.406
H 2.933 3.373 -0.953
C 1.356 1.129 -0.950
H -0.607 0.685 -1.542
H 3.187 1.999 -3.725
C -3.274 -3.155 3.002
N -1.339 -3.418 4.746
H -4.143 -2.736 3.513

Structure: CC(C)/C=C/C=C/C=C/CC#N

27
C11H15N
C 0.805 -0.146 0.326
H -0.409 -2.515 0.057
H -1.956 -3.712 -1.718
H -3.160 -2.249 1.550
C -1.068 -1.669 -0.129
H 2.715 4.457 1.617
H -2.072 -2.203 -2.625
H -4.177 -3.050 0.345
H 0.662 1.939 0.231
H 1.452 -0.998 0.512
H 1.588 3.775 0.459
H 3.309 0.462 0.932
C -2.514 -2.779 -1.814
C -0.570 -0.429 -0.022
C 1.317 1.097 0.423
C 3.285 4.652 -0.367
H -1.218 0.422 -0.208
C 2.644 3.874 0.697
H -2.614 -3.740 0.781
N 3.804 5.258 -1.204
C -2.479 -2.001 -0.499
C -3.150 -2.804 0.614
H -3.024 -1.063 -0.633
C 3.307 2.537 0.878
H -3.540 -3.029 -2.086
C 2.703 1.345 0.761
H 4.361 2.568 1.123

Structure: CC(C)/C=C/C=C/C=C\CC#N

27
C11H15N
H -0.135 -0.166 -2.127
H 2.073 -0.925 -1.919
H -3.764 -0.753 1.037
H 3.990 -1.185 1.380
H -0.201 0.254 0.953
H 3.991 -1.567 -1.691
H -3.657 2.721 -0.438
H -3.840 2.977 1.297
C -4.019 0.283 0.822
C 3.567 -1.144 0.385
H -4.539 0.311 -0.137
C 2.297 -0.735 0.238
H -4.711 0.636 1.587
C -2.771 1.164 0.777
H -2.261 1.097 1.741
C -3.156 2.621 0.526
N 5.517 -3.926 -0.286
C 5.065 -2.881 -0.488
H -2.210 0.692 -1.301
H 5.323 -0.848 -0.804
C -0.576 0.259 -0.064
C 0.294 -0.191 -1.132
C -1.829 0.684 -0.282
C 1.566 -0.629 -1.010
H -2.278 3.265 0.519
C 4.493 -1.553 -0.727
H 1.770 -0.461 1.142

Structure: CC(C)/C=C/C=C\C=C/CC#N

32
C14H18
H 1.776 -0.106 2.268
H 0.538 -0.775 -1.156
C 2.315 -0.826 1.643
C 3.391 -0.097 0.895
C 0.292 -0.846 -0.096
C 3.560 -0.096 -0.427
C 1.331 -1.596 0.790
H -0.147 -1.767 2.393
H -0.761 -2.739 -0.451
C -2.516 1.145 0.086
H 2.903 -0.645 -1.087
H -4.563 1.660 -0.303
C 0.153 -2.305 1.493
H 4.369 0.457 -0.882
H -1.760 2.632 -3.390
C -1.978 2.212 -2.417
C -1.204 1.145 -0.383
C -0.949 1.688 -1.644
H 0.067 1.703 -2.019
C -3.285 2.201 -1.940
H 4.083 0.473 1.505
H -0.387 0.476 1.468
H 1.867 -2.317 0.169
C -0.736 -1.937 0.285
H -1.756 -1.608 0.480
H 0.792 1.189 0.374
H -2.730 0.738 1.066
H 0.271 -3.358 1.738
H -4.087 2.609 -2.539
C -3.551 1.668 -0.685
C -0.086 0.541 0.420
H 2.788 -1.518 2.349

Structure: C=CC[C@H]1CC[C@H]1Cc1ccccc1

45
C15H21N5O4
C 4.458 1.025 3.724
C 5.044 0.651 1.104
C -0.044 -1.953 0.172
H -2.986 -2.020 -0.648
H -2.353 -0.846 -3.459
H -3.140 0.613 -0.833
O -1.155 0.360 -1.366
H -1.523 0.414 1.695
H -1.705 2.801 -3.288
O -2.134 -3.550 1.990
C 3.437 0.633 2.878
C -1.943 1.825 -3.707
C -1.060 -1.572 1.263
C -0.613 0.301 -0.107
H -3.916 -0.660 -2.635
C -2.406 1.100 -1.473
O 0.520 2.313 -0.545
H 1.067 -0.584 -1.158
H 3.041 -0.011 -0.492
N -0.164 1.739 0.280
H 6.553 1.512 3.836
N -1.485 -0.213 0.904
C -3.218 -0.186 -3.323
H 4.280 1.194 4.775
H -0.555 -2.334 -0.714
H -1.007 1.280 -3.870
H -2.435 1.971 -4.667
N 1.528 -0.253 0.897
C 5.736 1.206 3.196
H 2.427 0.482 3.229
H -3.713 -0.066 -4.284
H -3.935 -3.251 0.244
H -3.968 -1.534 0.716
H -0.582 -1.600 2.242
N 6.040 1.025 1.910
H 5.302 0.512 0.060
C 0.616 -0.619 -0.163
C 2.720 0.031 0.554
C 3.735 0.438 1.528
O -0.511 2.195 1.358
C -3.347 -2.342 0.328
N -2.850 1.123 -2.812
C -2.199 -2.578 1.272
H 0.668 -2.696 0.520
H -2.226 2.122 -1.132

Structure: CC(=O)[C@H]1C[C@H](/N=C/c2cccnc2)[C@](OCN(C)C)([N+](=O)[O-])N1

45
C15H21N5O4
H -2.782 -4.022 -0.134
H -0.056 0.183 3.463
H -2.822 -2.960 1.259
C -1.625 2.241 3.084
H -2.466 2.796 3.498
H -0.741 -2.751 -1.273
O -0.334 0.277 1.423
N 4.643 2.366 -2.782
C -2.585 -1.947 -0.602
H 1.582 3.481 -3.621
N 1.795 -1.133 -1.058
C -3.156 -3.063 0.228
H -1.164 -1.051 2.777
H -0.400 -0.697 -2.409
O -3.283 -1.152 -1.191
H -3.360 -0.494 2.231
C 2.967 0.700 -2.282
N -0.450 -1.946 0.651
C 2.325 2.800 -3.235
N 1.597 -1.087 1.633
H 0.935 1.229 -2.787
H -4.240 -3.045 0.174
H 0.986 0.787 -0.558
N -1.963 0.828 3.045
O 1.792 -2.242 1.975
C 0.731 -0.271 -0.590
H -1.291 0.212 -1.184
C 4.285 1.162 -2.340
C -3.119 0.568 2.202
C 0.330 -0.753 0.811
H 3.531 -1.378 -2.021
C 3.666 3.166 -3.216
H -2.960 0.861 1.158
O 2.321 -0.142 1.880
H 0.149 -2.752 0.768
H -3.972 1.123 2.590
C 1.967 1.547 -2.760
H -1.394 2.647 2.092
H -0.761 2.389 3.729
C -1.062 -1.881 -0.693
H 3.974 4.139 -3.575
C 2.745 -0.669 -1.769
C -0.862 -0.005 2.753
H 5.091 0.519 -2.003
C -0.563 -0.581 -1.341

Structure: CC(=O)[C@H]1C[C@H](/N=C\c2cccnc2)[C@](OCN(C)C)([N+](=O)[O-])N1